Computed bond dissociation enthalpies (gas phase, 298.15 K, from a machine-learned potential, ±0.6 kcal/mol):

**C=CC(CCO)CC(C=C)c1ccc(Cl)cc1**

bond: radicals formed; bond dissociation enthalpy (kcal/mol)
C-H: C=CC(CCO)CC(C=C)c1c[c]c(Cl)cc1 + hydrogen atom ([H]); 114.1
C-H: C=CC(CCO)CC(C=C)c1[c]cc(Cl)cc1 + hydrogen atom ([H]); 112.2
C-H: [CH]=CC(CCO)CC(C=C)c1ccc(Cl)cc1 + hydrogen atom ([H]); 111.4
C-H: [CH]=CC(CC(C=C)CCO)c1ccc(Cl)cc1 + hydrogen atom ([H]); 111.2
C-H: C=[C]C(CC(C=C)CCO)c1ccc(Cl)cc1 + hydrogen atom ([H]); 108.0
C-H: C=[C]C(CCO)CC(C=C)c1ccc(Cl)cc1 + hydrogen atom ([H]); 107.7
O-H: C=CC(CC[O])CC(C=C)c1ccc(Cl)cc1 + hydrogen atom ([H]); 104.6
C-H: C=CC([CH]C(C=C)c1ccc(Cl)cc1)CCO + hydrogen atom ([H]); 99.7
C-C: vinyl radical ([CH]=C) + C=CC(C[CH]CCO)c1ccc(Cl)cc1; 99.6
C-H: C=CC([CH]CO)CC(C=C)c1ccc(Cl)cc1 + hydrogen atom ([H]); 99.4
C-Cl: C=CC(CCO)CC(C=C)c1cc[c]cc1 + chlorine atom ([Cl]); 97.3
C-H: C=CC(C[CH]O)CC(C=C)c1ccc(Cl)cc1 + hydrogen atom ([H]); 95.3
C-O: [CH2]CC(C=C)CC(C=C)c1ccc(Cl)cc1 + hydroxyl radical ([OH]); 94.0
C-C: C=C[CH]CC(C=C)CCO + Clc1cc[c]cc1; 89.0
C-C: C=CC(C[CH]c1ccc(Cl)cc1)CCO + vinyl radical ([CH]=C); 88.0
C-C: [CH2]C(C=C)CC(C=C)c1ccc(Cl)cc1 + [CH2]O; 87.0
C-H: C=C[C](CCO)CC(C=C)c1ccc(Cl)cc1 + hydrogen atom ([H]); 85.1
C-H: C=C[C](CC(C=C)CCO)c1ccc(Cl)cc1 + hydrogen atom ([H]); 79.4
C-C: C=C[CH]CCO + [CH2]C(C=C)c1ccc(Cl)cc1; 76.4
C-C: C=C[CH]CC(C=C)c1ccc(Cl)cc1 + [CH2]CO; 75.3
C-C: [CH2]C(C=C)CCO + C=C[CH]c1ccc(Cl)cc1; 67.9

**C=CC(CCl)CC(C=C)C(C)C**

C-H: [CH]=CC(CCl)CC(C=C)C(C)C + hydrogen atom ([H]); 111.2
C-H: [CH]=CC(CC(C=C)CCl)C(C)C + hydrogen atom ([H]); 111.0
C-H: C=[C]C(CCl)CC(C=C)C(C)C + hydrogen atom ([H]); 108.1
C-H: C=[C]C(CC(C=C)CCl)C(C)C + hydrogen atom ([H]); 107.3
C-H: [CH2]C(C)C(C=C)CC(C=C)CCl + hydrogen atom ([H]); 101.9
C-C: C=CC(CCl)C[CH]C(C)C + vinyl radical ([CH]=C); 99.4
C-H: C=CC([CH]C(C=C)C(C)C)CCl + hydrogen atom ([H]); 98.6
C-C: vinyl radical ([CH]=C) + C=CC(C[CH]CCl)C(C)C; 98.4
C-H: C=CC([CH]Cl)CC(C=C)C(C)C + hydrogen atom ([H]); 97.8
C-H: C=CC(CCl)CC(C=C)[C](C)C + hydrogen atom ([H]); 96.5
C-C: C=CC([CH]C)CC(C=C)CCl + methyl radical ([CH3]); 88.1
C-Cl: [CH2]C(C=C)CC(C=C)C(C)C + chlorine atom ([Cl]); 85.4
C-H: C=C[C](CC(C=C)CCl)C(C)C + hydrogen atom ([H]); 85.1
C-H: C=C[C](CCl)CC(C=C)C(C)C + hydrogen atom ([H]); 84.1
C-C: C=C[CH]CCl + [CH2]C(C=C)C(C)C; 75.5
C-C: [CH2]C(C=C)CCl + C=C[CH]C(C)C; 75.2
C-C: C=C[CH]CC(C=C)C(C)C + [CH2]Cl; 74.3
C-C: C=C[CH]CC(C=C)CCl + isopropyl radical (C[CH]C); 72.1